**Isomers, computed (isolated molecules, 298.15 K)**

**C9H11FN2OS (±1 kJ/mol)**

isomer: enthalpy above the lowest of these (kJ/mol)
CO[C@@H](F)[C@@H](C#N)c1cc(C)sc1N: 3
CO[C@@H](F)[C@H](C#N)c1cc(C)sc1N: 0

**C5H12N2O (±0.8 kJ/mol)**

CC/C(CCN)=N\O: 0
CC/C(CCN)=N/O: 2

**C18H30N2O2S2 (±4 kJ/mol)**

NC(=O)S[C@@H]1CCS[C@@H](C#C[C@@H]2CCCCC[C@H](CO)C2)CCN1: 183
CC[C@@H]1CCCCC[C@@]1(SCc1c[nH]cn1)S(=O)(=O)C1CCCC1: 63
CS[C@@]1(C(C)(C)C)C(C)(C)CC[C@H](CO)[C@@]1(C)C(=O)c1ncsn1: 204
CC(C)(C)[C@@]1(Cc2ccc(S(N)(=O)=O)[nH]2)CC[C@@H]2CCSC[C@H]2C1: 0

**C6H8ClNO3 (±0.9 kJ/mol)**

NC(=O)C(=O)/C=C/[C@@H](O)CCl: 0
NC(=O)C(=O)/C=C\[C@@H](O)CCl: 2

**C8H12F3NO3S (±1.1 kJ/mol)**

CS[C@@]1([N+](=O)[O-])CCCC[C@H]1OC(F)(F)F: 0
CS[C@@]1([N+](=O)[O-])CCCC[C@@H]1OC(F)(F)F: 0

**C6H9NO4 (±2 kJ/mol)**

CC(=O)NC/C(O)=C/C(=O)O: 0
O=C[C@@]1(O)CCC[C@H]1[N+](=O)[O-]: 367
C=C[C@@H](OC/C=C\O)[N+](=O)[O-]: 504
CCC(=O)O/N=C/C(=O)OC: 237
O=C(O)[C@@H](N[C@@H]1CO1)[C@H]1CO1: 304
CC(=O)O/C(C[C@@H]1CO1)=N\O: 339